**Conformers, computed (isolated molecules, atoms numbered as in the SMILES, hydrogens last, ±0.1 kcal/mol)**

CC(=O)Nc1cncc2c1CCCC2:

| conformer | shape | energy above the lowest (kcal/mol) |
| --- | --- | --- |
| 1 | C1-C2-N4-C5 -171°; C2-N4-C5-C6 117° | 0.00 |
| 2 | C1-C2-N4-C5 177°; C2-N4-C5-C6 9° | 0.46 |
| 3 | C1-C2-N4-C5 -1°; C2-N4-C5-C6 54° | 1.28 |
| 4 | C1-C2-N4-C5 1°; C2-N4-C5-C6 106° | 1.90 |
| 5 | C1-C2-N4-C5 -1°; C2-N4-C5-C6 2° | 3.58 |

C#CCCC(=O)N(C)CC#N:

| conformer | shape | energy above the lowest (kcal/mol) |
| --- | --- | --- |
| 1 | C2-C3-C4-C5 180°; C3-C4-C5-O6 0°; C4-C5-N7-C8 -12°; C5-N7-C9-C10 100° | 0.00 |
| 2 | C2-C3-C4-C5 68°; C3-C4-C5-O6 71°; C4-C5-N7-C8 -2°; C5-N7-C9-C10 114° | 0.96 |
| 3 | C2-C3-C4-C5 73°; C3-C4-C5-O6 14°; C4-C5-N7-C8 -16°; C5-N7-C9-C10 95° | 1.02 |
| 4 | C2-C3-C4-C5 -179°; C3-C4-C5-O6 -1°; C4-C5-N7-C8 172°; C5-N7-C9-C10 85° | 1.16 |
| 5 | C2-C3-C4-C5 -72°; C3-C4-C5-O6 -16°; C4-C5-N7-C8 -7°; C5-N7-C9-C10 108° | 1.22 |

O[C@@H]1CSC[C@@H]2OCC[C@@H]12:

| conformer | shape | energy above the lowest (kcal/mol) |
| --- | --- | --- |
| 1 | H11-O1-C2-C3 -65°; O1 on C2 equatorial; O7 on C6 equatorial; C9 on C10 equatorial | 0.00 |
| 2 | H11-O1-C2-C3 60° | 4.81 |
| 3 | H11-O1-C2-C3 -64° | 6.38 |
| 4 | H11-O1-C2-C3 172° | 6.62 |

O[C@@H]1CSC[C@H]2OCC[C@@H]12:

| conformer | shape | energy above the lowest (kcal/mol) |
| --- | --- | --- |
| 1 | H11-O1-C2-C3 48° | 0.00 |
| 2 | H11-O1-C2-C3 -66°; O1 on C2 equatorial; O7 on C6 axial; C9 on C10 equatorial | 1.34 |
| 3 | H11-O1-C2-C3 -179°; O1 on C2 equatorial; O7 on C6 axial; C9 on C10 equatorial | 2.28 |
| 4 | H11-O1-C2-C3 -65° | 2.67 |
| 5 | H11-O1-C2-C3 -174° | 3.12 |

O[C@@H]1CSC[C@H]2OCC[C@H]12:

| conformer | shape | energy above the lowest (kcal/mol) |
| --- | --- | --- |
| 1 | H11-O1-C2-C3 42°; O1 on C2 axial; O7 on C6 equatorial; C9 on C10 equatorial | 0.00 |
| 2 | H11-O1-C2-C3 -173°; O1 on C2 axial; O7 on C6 equatorial; C9 on C10 equatorial | 3.59 |
| 3 | H11-O1-C2-C3 -169° | 7.01 |
| 4 | H11-O1-C2-C3 55° | 7.70 |

CS(=O)(=O)c1cccc(/C=C\F)c1:

| conformer | shape | energy above the lowest (kcal/mol) |
| --- | --- | --- |
| 1 | C1-S2-C5-C6 88°; C8-C9-C10-C11 -4° | 0.00 |
| 2 | C1-S2-C5-C6 95°; C8-C9-C10-C11 -171° | 0.31 |